**Computed reaction thermochemistry (gas phase, 298.15 K, machine-learned potential, ±3 kJ/mol)**

reaction	type	ΔH (kJ/mol)
C#Cc1cccc(N)n1 + acetic acid (CC(=O)O) → C#Cc1cccc(NC(C)=O)n1 + water (O)	reverse of the hydrolysis of the C(=O)-N bond	-6
C=Cc1cccc(O)n1 → C#Cc1cccc(O)n1 + hydrogen ([H][H])	reverse of the hydrogenation of the C#C bond to C=C	185
C#Cc1cc([N+](=O)[O-])cc(O)n1 + water (O) → C#Cc1cccc(O)n1 + nitric acid (O[N+](=O)[O-])	reverse of the nitration of the aromatic ring with nitric acid	113